Deprotonation enthalpies (computed, gas phase, 298.15 K, ±2 kJ/mol):

**O=C(O)C1CN=NN1**

| ion formed | atom | deprotonation enthalpy (kJ/mol) |
| --- | --- | --- |
| O=C([O-])C1CN=NN1 | O | 1378.3 |
| O=C(O)C1CN=N[N-]1 | N | 1421.6 |
| O=C(O)[C-]1CN=NN1 | C | 1496.1 |

**O=[N+]([O-])Cn1cnnn1**

| ion formed | atom | deprotonation enthalpy (kJ/mol) |
| --- | --- | --- |
| O=[N+]([O-])[CH-]n1cnnn1 | C | 1373.8 |

**O=C(O)CPC1CCC1**

| ion formed | atom | deprotonation enthalpy (kJ/mol) |
| --- | --- | --- |
| O=C([O-])CPC1CCC1 | O | 1424.7 |
| O=C(O)[CH-]PC1CCC1 | C | 1480.7 |